Calculated bonds broken and formed (isolated molecules, 298.15 K, bond dissociation enthalpies in kcal/mol, ±0.4 kcal/mol)

CN(C)COCN + F -> CN(C)COCF + N; broken C-N in CN(C)COCN 87.7, F-H in F 136.3; formed C-F in CN(C)COCF 115.3, N-H in N 107.2; ΔH 224.0 - 222.5 = 1.5 kcal/mol

CC=NC + OO -> O + CC=NCO; broken H-C in CC=NC 89.1, O-O in OO 50.1; formed H-O in O 118.6, C-O in CC=NCO 85.3; ΔH 139.2 - 203.9 = -64.7 kcal/mol